Isomers, computed (isolated molecules, 298.15 K):

C8H7BrClNO (±2 kJ/mol):

isomer: relative enthalpy (kJ/mol)
CC(=O)Nc1cccc(Br)c1Cl: 0
O=C(CBr)Nc1cccc(Cl)c1: 2
O=C(NCBr)c1cccc(Cl)c1: 3
O=C(CCl)Nc1cccc(Br)c1: 5
O=C(NCCl)c1cccc(Br)c1: 7
O=C(N[C@H](Cl)Br)c1ccccc1: 16
O=N[C@H](CBr)c1ccc(Cl)cc1: 263

C10H14N4O4 (±3 kJ/mol):

CCNC(=O)OC(=O)[C@H]1c2nc[nH]c2CN[C@H]1O: 0
CC(=O)Nc1cc(CO[C@H]2C[C@@H](NO)O2)ncn1: 270
COc1cc(OC[C@H]2CCN[C@@H]2[N+](=O)[O-])ncn1: 367
CCO[C@H](Oc1ocnc1N(C)C)c1cnon1: 475

C12H17N5O3S2 (±1.3 kJ/mol):

COC(=O)[C@H]1S[C@H]2N[C@H](SCN(/C=N/O)c3cn[nH]c3)C[C@H]21: 0
COC(=O)[C@H]1S[C@H]2N[C@@H](SCN(/C=N/O)c3cn[nH]c3)C[C@H]21: 27
COC(=O)[C@H]1S[C@H]2N[C@H](SCN(/C=N/O)c3cn[nH]c3)C[C@@H]21: 108
COC(=O)[C@H]1S[C@H]2N[C@H](SCN(/C=N\O)c3cn[nH]c3)C[C@@H]21: 117

C13H17N (±1 kJ/mol):

C=C(/C=C/c1ccncc1)C(C)(C)C: 0
C=C(/C=C\c1ccncc1)C(C)(C)C: 12

C14H21N3O2 (±1.2 kJ/mol):

O=C(CCCc1cnccn1)[C@@H]1CC[C@H](NO)CC1: 0
O=C(CCCc1cnccn1)[C@@H]1CC[C@@H](NO)CC1: 3

C10H20O2 (±0.9 kJ/mol):

OCC[C@@H]1CC[C@@H](CCO)CC1: 0
OCC[C@@H]1CC[C@H](CCO)CC1: 10